A distorted molecule, calculated positions (Å) and forces (kcal/mol/Å, ±0.2). Atoms in the order of the SMILES, hydrogens last

# C=CO[C@@H](/C=C/CCl)OC(F)(F)F

Energy above the relaxed shape: 251.4 kcal/mol

atom x y z Fx Fy Fz
C1 -2.835 -1.473 -1.758 435.4 -17.0 2.5
C2 -1.484 -0.724 -0.972 -245.7 -45.5 -57.2
O3 -0.285 -1.090 -1.258 -81.7 -79.2 -87.1
C4 0.571 -0.782 -0.408 220.8 142.5 37.0
C5 0.818 0.815 -0.547 29.5 -84.1 357.8
C6 0.754 1.611 0.702 -9.7 47.8 -230.1
C7 0.618 3.262 0.224 28.5 -106.0 335.3
Cl8 -0.803 3.937 1.270 22.6 -9.6 -33.6
O9 0.462 -0.906 0.940 1.1 -106.0 80.2
C10 1.116 -2.169 1.459 -266.6 -18.6 -10.6
F11 0.783 -2.431 2.760 -3.5 16.2 -54.4
F12 0.509 -3.335 0.610 47.1 73.2 55.9
F13 2.275 -2.096 1.362 194.6 -3.3 -29.5
H14 -2.401 -2.117 -2.367 10.0 -69.6 -68.0
H15 -3.513 -1.087 -1.416 -315.9 151.6 130.3
H16 -1.854 -0.026 -0.178 33.4 -12.3 -13.8
H17 1.560 -1.132 -0.765 -11.4 -16.9 7.7
H18 0.558 1.146 -1.345 -57.4 103.5 -221.9
H19 0.724 1.373 1.698 3.4 -15.5 46.0
H20 1.503 3.660 0.801 -22.1 3.6 -25.1
H21 0.639 3.461 -0.666 -12.3 45.1 -221.3